Acidities of CC(=O)NCC(C)C(C)(C)C, calculated (isolated molecules, 298.15 K, machine-learned potential, ±0.5 kcal/mol)

| ion formed | atom | deprotonation enthalpy (kcal/mol) |
| --- | --- | --- |
| CC(=O)[N-]CC(C)C(C)(C)C | N | 358.5 |
| [CH2-]C(=O)NCC(C)C(C)(C)C | C | 376.6 |